Proton affinities, computed (gas phase, 298.15 K, from a machine-learned potential, ±1.8 kJ/mol)

O=COCC(F)F:

| ion formed | atom | proton affinity (kJ/mol) |
| --- | --- | --- |
| [OH+]=COCC(F)F | O | 766 |
| O=C[OH+]CC(F)F | O | 691 |

O=COCC1CC1:

| ion formed | atom | proton affinity (kJ/mol) |
| --- | --- | --- |
| [OH+]=COCC1CC1 | O | 808 |
| O=C[OH+]CC1CC1 | O | 736 |

O=COCCCO:

| ion formed | atom | proton affinity (kJ/mol) |
| --- | --- | --- |
| OCCCOC=[OH+] | O | 846 |

O=COCCF:

| ion formed | atom | proton affinity (kJ/mol) |
| --- | --- | --- |
| [OH+]=COCCF | O | 792 |
| O=C[OH+]CCF | O | 708 |

O=COCCl:

| ion formed | atom | proton affinity (kJ/mol) |
| --- | --- | --- |
| [OH+]=COCCl | O | 764 |
| O=C[OH+]CCl | O | 683 |

O=COCO:

| ion formed | atom | proton affinity (kJ/mol) |
| --- | --- | --- |
| OCOC=[OH+] | O | 783 |